Conformers, calculated (isolated molecules, atoms numbered as in the SMILES, hydrogens last, ±0.4 kJ/mol)

**O=S(=O)(N[C@@]12CCCCO[C@@H]1NCNCC2)c1cnccn1**

conformer	shape	energy above the lowest (kJ/mol)
1	O1-S2-N4-C5 -159°; S2-N4-C5-C6 75°; O1-S2-C17-C18 109°	0.0
2	O1-S2-N4-C5 23°; S2-N4-C5-C6 51°; O1-S2-C17-C18 10°	0.8
3	O1-S2-N4-C5 -25°; S2-N4-C5-C6 77°; O1-S2-C17-C18 -15°	3.0
4	O1-S2-N4-C5 163°; S2-N4-C5-C6 60°; O1-S2-C17-C18 -125°; hydrogen bond N4-H···O10 2.10 Å	5.0

**C=C/C=C/C=C/N**

conformer	shape	energy above the lowest (kJ/mol)
1	C1-C2-C3-C4 180°; C3-C4-C5-C6 180°; C5-C6-N7-H15 152°	0.0
2	C1-C2-C3-C4 29°; C3-C4-C5-C6 -179°; C5-C6-N7-H15 -19°	13.2
3	C1-C2-C3-C4 -179°; C3-C4-C5-C6 -28°; C5-C6-N7-H15 -156°	14.3
4	C1-C2-C3-C4 30°; C3-C4-C5-C6 31°; C5-C6-N7-H15 -14°	24.8

**C=C/C=C/C=C\N**

conformer	shape	energy above the lowest (kJ/mol)
1	C1-C2-C3-C4 179°; C3-C4-C5-C6 178°; C5-C6-N7-H15 -156°	0.0
2	C1-C2-C3-C4 179°; C3-C4-C5-C6 -28°; C5-C6-N7-H15 -22°	5.1
3	C1-C2-C3-C4 -179°; C3-C4-C5-C6 27°; C5-C6-N7-H15 -166°	12.2
4	C1-C2-C3-C4 30°; C3-C4-C5-C6 -177°; C5-C6-N7-H15 24°	13.0
5	C1-C2-C3-C4 32°; C3-C4-C5-C6 28°; C5-C6-N7-H15 21°	17.2

**C=C/C=C\C=C/N**

conformer	shape	energy above the lowest (kJ/mol)
1	C1-C2-C3-C4 180°; C3-C4-C5-C6 175°; C5-C6-N7-H15 -23°	0.0
2	C1-C2-C3-C4 -177°; C3-C4-C5-C6 48°; C5-C6-N7-H15 150°	4.3
3	C1-C2-C3-C4 172°; C3-C4-C5-C6 -51°; C5-C6-N7-H15 20°	6.8
4	C1-C2-C3-C4 35°; C3-C4-C5-C6 -171°; C5-C6-N7-H15 158°	12.7
5	C1-C2-C3-C4 18°; C3-C4-C5-C6 37°; C5-C6-N7-H15 -24°	16.8

**C=C/C=C\C=C\N**

conformer	shape	energy above the lowest (kJ/mol)
1	C1-C2-C3-C4 179°; C3-C4-C5-C6 -180°; C5-C6-N7-H15 -19°	0.0
2	C1-C2-C3-C4 39°; C3-C4-C5-C6 -178°; C5-C6-N7-H15 19°	13.1

**O=Cc1cc(C=O)on1**

conformer	shape	energy above the lowest (kJ/mol)
1	O1-C2-C3-C4 0°; C4-C5-C6-O7 0°	0.0
2	O1-C2-C3-C4 0°; C4-C5-C6-O7 180°	4.3
3	O1-C2-C3-C4 179°; C4-C5-C6-O7 0°	17.3
4	O1-C2-C3-C4 179°; C4-C5-C6-O7 180°	24.0